Calculated conformers (gas phase, atoms numbered as in the SMILES, hydrogens last, machine-learned potential, ±0.1 kcal/mol)

C#CC/C=C\S

conformer  shape                                 ΔE (kcal/mol)
1          C2-C3-C4-C5 144°; C4-C5-S6-H12 -161°  0.00
2          C2-C3-C4-C5 74°; C4-C5-S6-H12 -23°    0.10
3          C2-C3-C4-C5 -178°; C4-C5-S6-H12 -3°   0.55

COC[C@@](N)(O)CC(C)C

conformer  shape                                                                                                                       ΔE (kcal/mol)
1          C1-O2-C3-C4 -177°; O2-C3-C4-N5 -66°; C3-C4-N5-H16 53°; C3-C4-O6-H18 -45°; C3-C4-C7-C8 166°; hydrogen bond O6-H···O2 2.18 Å  0.00
2          C1-O2-C3-C4 177°; O2-C3-C4-N5 -175°; C3-C4-N5-H16 70°; C3-C4-O6-H18 48°; C3-C4-C7-C8 47°; hydrogen bond O6-H···O2 2.23 Å    0.74
3          C1-O2-C3-C4 -179°; O2-C3-C4-N5 -62°; C3-C4-N5-H16 56°; C3-C4-O6-H18 -48°; C3-C4-C7-C8 -49°; hydrogen bond O6-H···O2 2.26 Å  0.74
4          C1-O2-C3-C4 -178°; O2-C3-C4-N5 -64°; C3-C4-N5-H16 54°; C3-C4-O6-H18 -44°; C3-C4-C7-C8 86°; hydrogen bond O6-H···O2 2.18 Å   0.99
5          C1-O2-C3-C4 -179°; O2-C3-C4-N5 60°; C3-C4-N5-H16 -165°; C3-C4-O6-H18 -80°; C3-C4-C7-C8 165°                                 1.65

CC(=O)N/C=N/OC(=O)CS(C)(=O)=O

conformer  shape                                                                                        ΔE (kcal/mol)
1          C1-C2-N4-C5 180°; C2-N4-C5-N6 179°; C5-N6-O7-C8 153°; N6-O7-C8-O9 -3°; O7-C8-C10-S11 105°    0.00
2          C1-C2-N4-C5 179°; C2-N4-C5-N6 180°; C5-N6-O7-C8 -158°; N6-O7-C8-O9 179°; O7-C8-C10-S11 91°   0.83
3          C1-C2-N4-C5 2°; C2-N4-C5-N6 178°; C5-N6-O7-C8 93°; N6-O7-C8-O9 2°; O7-C8-C10-S11 100°        1.14
4          C1-C2-N4-C5 -3°; C2-N4-C5-N6 -166°; C5-N6-O7-C8 -115°; N6-O7-C8-O9 -178°; O7-C8-C10-S11 92°  1.62

COC(=O)OCc1ccncc1

conformer  shape                                                                  ΔE (kcal/mol)
1          C1-O2-C3-O4 0°; O2-C3-O5-C6 -177°; C3-O5-C6-C7 83°; O5-C6-C7-C8 79°    0.00
2          C1-O2-C3-O4 0°; O2-C3-O5-C6 176°; C3-O5-C6-C7 -76°; O5-C6-C7-C8 135°   0.10
3          C1-O2-C3-O4 0°; O2-C3-O5-C6 -180°; C3-O5-C6-C7 179°; O5-C6-C7-C8 174°  0.26
4          C1-O2-C3-O4 0°; O2-C3-O5-C6 -180°; C3-O5-C6-C7 180°; O5-C6-C7-C8 74°   0.91
5          C1-O2-C3-O4 2°; O2-C3-O5-C6 6°; C3-O5-C6-C7 72°; O5-C6-C7-C8 -145°     3.01

CN(C)C(=S)CCN

conformer  shape                                                                    ΔE (kcal/mol)
1          C1-N2-C4-S5 -4°; N2-C4-C6-C7 106°; C4-C6-C7-N8 -56°; C6-C7-N8-H19 -168°  0.00
2          C1-N2-C4-S5 -4°; N2-C4-C6-C7 -167°; C4-C6-C7-N8 69°; C6-C7-N8-H19 170°   0.14
3          C1-N2-C4-S5 4°; N2-C4-C6-C7 169°; C4-C6-C7-N8 -67°; C6-C7-N8-H19 -55°    1.04
4          C1-N2-C4-S5 175°; N2-C4-C6-C7 85°; C4-C6-C7-N8 -180°; C6-C7-N8-H19 179°  1.30

CNC(=S)NN(C)C

conformer  shape                                                  ΔE (kcal/mol)
1          C1-N2-C3-S4 -3°; N2-C3-N5-N6 18°; C3-N5-N6-C7 93°      0.00
2          C1-N2-C3-S4 -159°; N2-C3-N5-N6 41°; C3-N5-N6-C7 -155°  5.54
3          C1-N2-C3-S4 -2°; N2-C3-N5-N6 23°; C3-N5-N6-C7 52°      7.37
4          C1-N2-C3-S4 180°; N2-C3-N5-N6 1°; C3-N5-N6-C7 118°     7.53
5          C1-N2-C3-S4 -180°; N2-C3-N5-N6 -180°; C3-N5-N6-C7 65°  8.05